Geometry, calculated (gas phase, Å, at the energy minimum)

20
C6H10F2O2
C -2.20 -0.85 0.62
C 1.54 -0.66 -0.72
H -0.67 0.38 -1.29
C -1.56 0.52 0.67
H 2.97 -1.20 0.75
H -2.31 1.27 0.42
H -1.23 0.72 1.69
H -0.56 2.73 -0.74
H -1.47 -1.63 0.84
C 0.18 2.05 -0.30
O 1.56 -0.24 -1.85
H -3.03 -0.92 1.31
C 2.50 -1.64 -0.12
H 1.96 -2.53 0.19
C -0.38 0.65 -0.27
H 1.10 2.09 -0.88
F -2.69 -1.08 -0.66
O 0.61 -0.28 0.19
H 3.25 -1.90 -0.86
F 0.45 2.49 0.99

Structure: CC(=O)O[C@H](CF)CCF

21
C6H8F4O3
H 0.09 -0.31 3.71
H 1.18 0.80 -0.91
O 0.11 -0.90 -1.45
O -0.38 0.05 1.16
F 2.22 -1.08 -2.12
C 0.16 0.51 -1.17
C -0.77 0.77 -0.01
H -0.18 1.07 -2.04
H 1.17 -1.29 2.74
F -2.67 1.02 -1.37
C -2.19 0.31 -0.28
F 0.70 -0.70 -3.59
H 1.81 0.15 3.59
C 0.96 -0.27 3.06
H -0.75 1.84 0.20
C 0.94 -1.31 -2.42
H -2.22 -0.75 -0.51
C 0.65 0.57 1.86
H -2.82 0.53 0.58
O 1.21 1.59 1.55
F 0.77 -2.61 -2.58

Structure: CC(=O)O[C@H](CF)COC(F)(F)F

22
C6H11FO3S
H 1.94 0.86 0.85
H -0.04 -0.54 -1.00
O -0.24 -1.02 0.99
C -2.27 -1.20 2.16
C -1.52 -0.59 1.02
F 1.25 -2.71 -0.64
H 0.27 1.44 0.76
S 1.48 1.87 -1.23
C 0.56 -0.52 -0.09
O -1.96 0.21 0.23
H -0.76 2.68 -1.15
H -0.07 2.67 -2.79
H 2.23 -1.60 0.72
H -2.22 -2.29 2.08
C 1.04 0.89 0.23
H -1.81 -0.91 3.10
O 2.17 0.95 -2.17
H 2.40 -1.09 -1.00
C 1.72 -1.47 -0.24
C -0.18 2.11 -1.87
H -3.30 -0.87 2.12
H -0.66 1.15 -2.06

Structure: CC(=O)O[C@H](CF)C[S@](C)=O

21
C8H9FO3
H 2.76 -1.43 2.18
C -2.12 -0.65 -2.02
O 2.28 0.75 -0.02
O -1.80 -0.55 -0.71
C 2.82 -1.32 1.10
H -1.74 -0.33 1.93
H 0.25 1.62 0.71
C -1.34 0.67 1.79
H -2.89 -1.36 -2.26
H 0.23 1.62 -2.07
O 0.68 -0.36 1.12
F -0.80 1.10 2.99
H -1.43 0.32 -3.84
H -2.14 1.35 1.50
C -0.82 0.39 -0.62
C 1.94 -0.19 0.66
H 2.46 -2.24 0.65
C -0.26 0.66 0.73
C -1.38 0.20 -2.77
C -0.52 0.88 -1.85
H 3.84 -1.12 0.79

Structure: CC(=O)O[C@H](CF)c1ccco1